**Geometry, calculated (isolated molecules, Å, at the energy minimum)**

CO/C=N/C(=O)COC(F)(F)F, C5H6F3NO3:

Rotational constants (GHz): 2.587, 0.374, 0.362

18
CO/C=N/C(=O)COC(F)(F)F
C -3.234 -0.380 1.438
O -3.115 -0.431 0.009
C -1.946 -0.082 -0.483
N -0.949 0.251 0.241
C 0.189 0.651 -0.489
O 0.187 1.146 -1.586
C 1.442 0.434 0.334
O 2.614 0.834 -0.357
C 3.245 -0.146 -1.017
F 2.433 -0.841 -1.818
F 3.799 -1.038 -0.181
F 4.205 0.390 -1.741
H -4.254 -0.673 1.651
H -2.526 -1.068 1.893
H -3.034 0.627 1.793
H -1.927 -0.118 -1.569
H 1.375 1.052 1.227
H 1.496 -0.607 0.653

CO/C=N\C(=O)COC(F)(F)F, C5H6F3NO3:

Rotational constants (GHz): 1.314, 0.576, 0.463

18
CO/C=N\C(=O)COC(F)(F)F
C 2.342 0.965 1.628
O 1.698 0.298 0.540
C 1.309 1.096 -0.461
N 0.713 0.679 -1.490
C 0.401 -0.672 -1.637
O 1.070 -1.454 -2.264
C -0.952 -1.102 -1.101
O -1.356 -0.228 -0.044
C -2.601 -0.425 0.403
F -2.823 0.423 1.391
F -2.792 -1.667 0.862
F -3.524 -0.222 -0.542
H 2.540 0.203 2.373
H 1.689 1.727 2.049
H 3.280 1.410 1.301
H 1.539 2.152 -0.349
H -1.670 -1.059 -1.920
H -0.864 -2.124 -0.741

C#CCNCC#C, C6H7N:

Rotational constants (GHz): 4.925, 1.567, 1.432

14
C#CCNCC#C
C -2.395 -0.710 -1.257
C -1.655 -0.723 -0.304
C -0.745 -0.673 0.851
N -0.141 0.633 1.088
C 0.656 1.109 -0.040
C 1.854 0.287 -0.224
C 2.829 -0.401 -0.391
H -3.048 -0.716 -2.094
H 0.059 -1.395 0.706
H -1.285 -0.967 1.749
H -0.876 1.307 1.262
H 0.959 2.133 0.173
H 0.094 1.115 -0.982
H 3.694 -0.999 -0.535

NNc1ccccc1Sc1ccnc2sc(/C=N/O)nc12, C13H11N5OS2:

Rotational constants (GHz): 0.593, 0.124, 0.118

32
NNc1ccccc1Sc1ccnc2sc(/C=N/O)nc12
N -2.782 2.709 -0.965
N -2.001 1.577 -0.653
C -2.666 0.360 -0.613
C -4.048 0.283 -0.403
C -4.672 -0.951 -0.303
C -3.948 -2.136 -0.407
C -2.578 -2.069 -0.611
C -1.932 -0.837 -0.716
S -0.202 -0.808 -1.071
C 0.483 -0.351 0.481
C -0.227 -0.162 1.658
C 0.450 0.192 2.829
N 1.768 0.369 2.929
C 2.431 0.182 1.792
S 4.153 0.339 1.620
C 3.969 -0.069 -0.064
C 5.110 -0.145 -0.959
N 6.275 0.100 -0.495
O 7.238 -0.020 -1.487
N 2.761 -0.306 -0.487
C 1.872 -0.169 0.553
H -2.740 2.909 -1.958
H -2.403 3.498 -0.462
H -1.104 1.518 -1.117
H -4.609 1.201 -0.326
H -5.741 -0.986 -0.142
H -4.441 -3.093 -0.329
H -1.986 -2.970 -0.696
H -1.301 -0.282 1.679
H -0.114 0.339 3.741
H 4.932 -0.409 -1.996
H 8.051 0.185 -1.021

NNc1ccccc1Sc1ccnc2sc(/C=N\O)nc12, C13H11N5OS2:

Rotational constants (GHz): 0.368, 0.254, 0.189

32
NNc1ccccc1Sc1ccnc2sc(/C=N\O)nc12
N -0.229 1.282 -3.503
N -0.358 0.396 -2.424
C 0.741 -0.161 -1.803
C 2.018 0.400 -1.933
C 3.098 -0.128 -1.241
C 2.945 -1.231 -0.407
C 1.687 -1.802 -0.277
C 0.591 -1.273 -0.953
S -0.991 -2.051 -0.768
C -1.413 -1.635 0.891
C -1.927 -2.627 1.717
C -2.285 -2.338 3.038
N -2.150 -1.141 3.605
C -1.666 -0.200 2.802
S -1.421 1.445 3.291
C -0.882 1.802 1.676
C -0.495 3.160 1.332
N -0.176 3.618 0.169
O -0.190 2.754 -0.880
N -0.869 0.800 0.835
C -1.298 -0.352 1.451
H -0.005 2.199 -3.135
H 0.524 0.985 -4.115
H -1.168 -0.195 -2.496
H 2.153 1.275 -2.552
H 4.069 0.333 -1.356
H 3.789 -1.643 0.126
H 1.538 -2.667 0.355
H -2.031 -3.635 1.343
H -2.680 -3.121 3.670
H -0.475 3.898 2.121
H -0.445 1.853 -0.577

CC(=O)Oc1ccc([N+](=O)[O-])cc1, C8H7NO4:

Rotational constants (GHz): 2.772, 0.367, 0.339

20
CC(=O)Oc1ccc([N+](=O)[O-])cc1
C -3.688 -0.132 -1.390
C -2.460 -0.442 -0.595
O -2.329 -1.325 0.202
O -1.463 0.444 -0.910
C -0.232 0.275 -0.298
C 0.280 1.358 0.400
C 1.539 1.265 0.975
C 2.246 0.083 0.832
N 3.576 -0.025 1.443
O 3.993 0.943 2.062
O 4.184 -1.074 1.296
C 1.743 -1.004 0.133
C 0.486 -0.906 -0.442
H -4.507 -0.748 -1.039
H -3.935 0.923 -1.302
H -3.493 -0.340 -2.441
H -0.308 2.259 0.487
H 1.972 2.084 1.527
H 2.333 -1.903 0.047
H 0.063 -1.735 -0.987